**Reaction energies (computed, isolated molecules, 298.15 K, ±0.5 kcal/mol)**

reaction: type; reaction enthalpy (kcal/mol)
NCC(N)CCl + water (O) → NCC(N)CO + hydrogen chloride (Cl): exchange of chlorine for hydroxyl; 4.4